Calculated proton affinities (gas phase, 298.15 K, ±0.5 kcal/mol):

CC(=O)OCC(=O)OCC(C)C

ion formed: atom, proton affinity (kcal/mol)
CC(=O)OCC(=[OH+])OCC(C)C: O, 206.8

COP(OC)OC[N+](=O)[O-]

CO[PH+](OC)OC[N+](=O)[O-]: P, 215.1
COP(OC[N+](=O)[O-])[OH+]C: O, 197.4
COP(OC)[OH+]C[N+](=O)[O-]: O, 187.9

CN(CCN)N=O

CN(CC[NH3+])N=O: N, 223.0

CC1CC(C(=O)O)CO1

CC1CC(C(=O)O)C[OH+]1: O, 204.7
CC1CC(C(O)=[OH+])CO1: O, 203.5

CSN1CCC(NC(C)=O)CC1=O

CSN1CCC(NC(C)=O)CC1=[OH+]: O, 224.9
CSN1CCC(NC(C)=[OH+])CC1=O: O, 217.7

O=C(NCF)NC[N+](=O)[O-]

O=[N+]([O-])CNC(=[OH+])NCF: O, 201.5